**Computed electron affinities of radicals (gas phase, 298.15 K, ±0.4 kcal/mol)**

| radical | anion | electron affinity (kcal/mol) |
| --- | --- | --- |
| CC=C[CH]C(C)=O | CC=C[CH-]C(C)=O | 38.3 |
| [CH2]C(=O)CC=CC | [CH2-]C(=O)CC=CC | 43.8 |